Distorted molecules, calculated positions (Å) and forces (kcal/mol/Å, ±0.2). Atoms in the order of the SMILES, hydrogens last

C[C@@](O)(C#N)[C@H]1CO1

Energy above the relaxed shape: 11.4 kcal/mol

{"atoms": ["C", "C", "O", "C", "N", "C", "C", "O", "H", "H", "H", "H", "H", "H", "H"],
 "positions": [[-1.212, -1.126, -0.118], [-0.421, 0.02, 0.432], [-1.157, 1.152, 0.125], [-0.368, -0.129, 1.903], [-0.28, -0.339, 3.078], [0.974, 0.043, -0.061], [1.282, 0.711, -1.295], [1.574, 1.356, -0.062], [-1.184, -0.98, -1.226], [-0.74, -2.154, 0.021], [-2.24, -1.176, 0.236], [-0.504, 1.885, 0.409], [1.587, -0.761, 0.247], [2.195, 0.45, -1.907], [0.458, 1.24, -1.846]],
 "forces": [[15.7, -49.8, -43.2], [-29.6, -21.3, 29.3], [44.6, 59.2, 11.4], [12.1, -21.2, 102.9], [-7.9, 18.3, -90.0], [7.1, 17.6, -14.6], [5.3, 26.4, -54.4], [0.8, -10.2, 14.9], [-9.8, -2.0, 17.4], [-9.7, 32.3, 5.2], [4.4, 6.3, 1.3], [-39.9, -25.2, -19.4], [14.7, -14.0, 11.0], [-28.2, 2.9, 18.5], [20.4, -19.3, 9.9]]}

Cc1cnc[nH]1

Energy above the relaxed shape: 194.4 kcal/mol

{"atoms": ["C", "C", "C", "N", "C", "N", "H", "H", "H", "H", "H", "H"],
 "positions": [[-1.673, 0.445, 0.39], [-0.125, 0.116, -0.093], [0.711, 1.012, 0.459], [2.08, 0.26, -0.095], [1.712, -0.855, -0.372], [0.396, -0.806, -0.29], [-2.133, -0.256, 0.774], [-1.73, 1.404, 0.709], [-2.347, 0.153, -0.681], [0.75, 2.0, 0.638], [2.476, -1.633, -0.704], [-0.237, -1.761, -0.567]],
 "forces": [[102.9, 19.9, -244.6], [-391.9, 589.4, 236.7], [129.6, -64.7, -76.3], [41.7, 202.1, 98.7], [48.6, -92.6, -38.0], [120.9, -756.5, -212.1], [-82.4, -152.6, 128.4], [-11.0, 57.6, 19.2], [37.4, 45.2, 48.8], [-1.6, 69.0, 10.8], [-47.2, 12.4, 8.4], [53.0, 70.8, 20.1]]}

CP(C)C/N=C/C(=O)O

Energy above the relaxed shape: 9.6 kcal/mol

{"atoms": ["C", "P", "C", "C", "N", "C", "C", "O", "O", "H", "H", "H", "H", "H", "H", "H", "H", "H", "H"],
 "positions": [[-1.866, -0.204, -0.797], [-0.449, -0.619, -1.84], [0.149, -2.155, -1.06], [0.847, 0.663, -1.186], [0.938, 0.543, 0.275], [0.468, 1.45, 1.007], [0.614, 1.358, 2.47], [0.12, 2.144, 3.203], [1.285, 0.292, 2.881], [-2.234, 0.831, -1.011], [-2.643, -0.889, -0.973], [-1.616, -0.275, 0.305], [1.088, -2.4, -1.439], [-0.543, -2.895, -1.242], [0.239, -2.053, 0.036], [0.51, 1.648, -1.507], [1.74, 0.403, -1.656], [-0.103, 2.318, 0.58], [1.555, -0.177, 2.048]],
 "forces": [[18.0, 34.9, 40.6], [19.3, 20.4, -11.7], [0.2, 51.2, 46.5], [-63.0, -18.0, 32.1], [27.7, -10.0, -28.2], [-25.6, 32.3, -29.5], [-1.0, -20.2, -7.3], [-12.9, 28.4, 24.9], [15.0, -18.9, -15.4], [6.9, -19.9, 2.6], [-25.2, -19.6, -8.6], [-5.9, 4.2, -25.4], [34.4, -12.8, -17.7], [-33.6, -41.7, -14.1], [-0.3, 0.7, -9.6], [0.0, 2.6, -0.1], [36.4, -8.3, -11.2], [14.0, -12.5, 14.6], [-4.4, 7.3, 17.7]]}

C=C(Br)CO/C=C/C#N

Energy above the relaxed shape: 5.6 kcal/mol

{"atoms": ["C", "C", "Br", "C", "O", "C", "C", "C", "N", "H", "H", "H", "H", "H", "H"],
 "positions": [[1.526, 2.363, 0.706], [0.82, 1.929, -0.373], [0.676, 3.035, -1.923], [0.126, 0.624, -0.495], [0.244, -0.109, 0.729], [-0.331, -1.318, 0.756], [-1.072, -1.828, -0.234], [-1.627, -3.175, -0.042], [-2.119, -4.184, 0.134], [1.615, 1.727, 1.531], [2.033, 3.332, 0.727], [0.5, 0.079, -1.334], [-0.968, 0.798, -0.681], [-0.179, -1.811, 1.66], [-1.308, -1.382, -1.158]],
 "forces": [[-16.4, 12.0, -54.5], [29.2, 26.3, 32.6], [-1.6, -8.9, 7.1], [-40.3, 8.2, 14.7], [11.8, 7.8, -5.1], [-8.3, 27.8, -37.3], [-11.2, -53.6, 19.2], [33.1, 85.4, -9.4], [-24.9, -57.6, 8.0], [1.3, -18.6, 25.2], [-7.7, -10.2, -3.1], [9.7, -13.9, -11.4], [18.7, -0.7, 1.3], [6.8, -17.0, 29.3], [-0.2, 13.2, -16.5]]}

C(=CCc1ccccc1)=CCc1cccs1

Energy above the relaxed shape: 111.6 kcal/mol

{"atoms": ["C", "C", "C", "C", "C", "C", "C", "C", "C", "C", "C", "C", "C", "C", "C", "S", "H", "H", "H", "H", "H", "H", "H", "H", "H", "H", "H", "H", "H", "H"],
 "positions": [[-0.411, 0.794, 2.361], [0.734, 1.399, 2.568], [1.794, 1.882, 1.585], [1.45, 1.479, 0.203], [0.5, 2.327, -0.481], [0.248, 1.983, -1.876], [1.08, 1.073, -2.569], [1.996, 0.214, -1.831], [2.235, 0.571, -0.525], [-1.342, -0.022, 1.939], [-1.43, -1.484, 1.972], [-1.674, -1.925, 0.528], [-1.099, -1.481, -0.629], [-1.34, -2.125, -1.8], [-1.919, -3.404, -1.472], [-2.323, -3.531, 0.008], [0.836, 1.529, 3.701], [2.758, 1.32, 1.91], [1.879, 2.986, 1.757], [-0.075, 2.932, 0.002], [-0.577, 2.481, -2.311], [0.743, 0.888, -3.397], [2.534, -0.391, -2.368], [2.874, 0.033, 0.034], [-2.281, 0.516, 1.764], [-2.418, -1.792, 2.337], [-0.605, -1.768, 2.342], [-0.455, -0.463, -0.621], [-0.99, -2.086, -2.832], [-2.443, -4.015, -2.179]],
 "forces": [[32.2, -24.0, -29.7], [-11.3, 2.8, 60.9], [17.4, -29.8, 47.3], [-10.4, 67.9, -47.3], [91.6, -156.8, -102.2], [46.2, 5.4, 62.7], [44.4, 24.6, 244.3], [-90.5, 142.0, 15.9], [-58.7, 17.3, -10.0], [-47.6, 55.6, 17.0], [-153.9, 43.9, -109.8], [18.3, -57.5, -24.1], [56.7, 130.3, 18.0], [-9.6, -104.0, -30.1], [20.2, 61.7, -136.3], [-33.6, 9.6, 166.8], [13.5, 9.8, -37.0], [-29.6, 30.5, -10.9], [7.4, -21.9, -10.9], [-75.8, 87.3, 65.9], [-11.6, 8.5, -21.1], [-61.0, -52.9, -214.8], [68.5, -84.8, -55.7], [56.7, -41.4, 39.4], [0.1, -7.8, -6.9], [18.6, 0.3, 32.6], [130.4, -76.2, 70.8], [-37.5, -54.6, 2.0], [1.3, 24.8, 12.0], [8.1, -10.6, -8.8]]}

COCC(=O)/C=C(\O)S(C)(=O)=O

Energy above the relaxed shape: 127.0 kcal/mol

{"atoms": ["C", "O", "C", "C", "O", "C", "C", "O", "S", "C", "O", "O", "H", "H", "H", "H", "H", "H", "H", "H", "H", "H"],
 "positions": [[2.6, 2.281, 1.707], [1.749, 1.633, 1.067], [1.028, 2.308, 0.089], [0.114, 1.239, -0.474], [-0.613, 1.599, -1.47], [0.029, -0.186, -0.135], [-0.796, -0.795, -0.764], [-1.548, -0.516, -1.773], [-0.749, -2.797, -0.507], [-2.49, -3.014, -0.183], [0.106, -2.875, 0.702], [-0.396, -3.209, -1.705], [3.28, 2.896, 0.947], [1.924, 3.266, 2.24], [3.055, 1.864, 2.426], [0.403, 3.111, 0.672], [1.571, 2.708, -0.666], [0.664, -0.486, 0.523], [-1.57, 0.434, -2.038], [-2.432, -4.095, -0.054], [-2.723, -2.476, 0.557], [-3.006, -2.782, -1.076]],
 "forces": [[-3.3, 279.4, -56.6], [-89.9, -124.3, -79.6], [-79.2, -34.0, 95.1], [-51.6, 22.6, -87.5], [42.6, 26.6, 52.6], [99.1, 224.0, 54.3], [-140.8, -215.2, -111.2], [-48.1, -17.1, -28.3], [-30.6, 218.7, 253.5], [82.7, -123.7, -119.4], [-45.4, -26.0, -48.8], [65.5, -114.4, -221.7], [-11.0, -26.9, 41.4], [45.6, -44.0, -16.9], [79.4, -82.3, 113.7], [20.1, -23.6, -31.5], [44.6, 32.4, -50.1], [76.5, -57.0, 94.0], [19.4, -5.4, 18.6], [-24.2, -2.5, 12.3], [-42.6, 86.0, 136.1], [-8.8, 6.7, -20.0]]}

Cc1ccc(CC=C=CC(N)=O)cc1

Energy above the relaxed shape: 235.4 kcal/mol

{"atoms": ["C", "C", "C", "C", "C", "C", "C", "C", "C", "C", "N", "O", "C", "C", "H", "H", "H", "H", "H", "H", "H", "H", "H", "H", "H", "H", "H"],
 "positions": [[-0.905, 0.212, 4.07], [-0.365, 0.475, 2.62], [-0.075, -0.773, 2.08], [0.713, -0.468, 0.716], [1.037, 0.863, 0.169], [1.639, 0.908, -1.234], [0.567, 1.05, -2.099], [0.419, -0.019, -2.823], [-0.029, -1.155, -3.698], [-1.03, -2.093, -3.19], [-1.482, -2.004, -2.089], [-1.311, -2.863, -4.037], [0.762, 1.706, 1.117], [0.094, 1.803, 2.202], [-0.161, 0.25, 4.773], [-1.466, -0.724, 4.086], [-1.663, 1.008, 4.456], [-0.192, -1.625, 2.132], [0.856, -1.395, 0.173], [2.271, 1.856, -0.975], [2.469, -0.136, -1.266], [0.031, 1.977, -2.104], [0.455, -1.188, -4.902], [-2.267, -2.786, -1.735], [-1.327, -1.204, -1.441], [1.052, 2.98, 0.621], [-0.012, 2.68, 2.824]],
 "forces": [[-87.1, 56.5, -38.4], [-17.1, -25.7, 105.6], [134.0, 438.8, -187.1], [-42.9, -8.8, 35.0], [-6.0, -213.4, 5.6], [145.6, 5.5, 147.4], [-16.8, -16.5, -61.3], [-79.3, -108.1, -124.3], [102.0, 153.3, 20.8], [125.8, 36.9, -202.0], [-163.8, -20.5, 304.5], [-49.9, -101.6, -70.0], [70.1, 250.7, -118.2], [-68.8, -93.2, 107.8], [47.9, -6.8, 36.2], [8.1, 0.5, 3.2], [25.6, -25.2, -20.3], [-63.6, -335.5, 55.1], [10.1, 3.5, -11.7], [-10.7, -29.5, -39.0], [-65.2, 77.1, -11.2], [-12.5, 2.6, -5.7], [-40.3, -5.4, 95.5], [68.2, 68.7, -35.7], [0.6, -26.1, -22.1], [-9.6, -72.9, 34.0], [-4.5, -4.9, -3.7]]}

C=CCCC(=O)[C@@H](O)Cc1ccccc1

Energy above the relaxed shape: 12.1 kcal/mol

{"atoms": ["C", "C", "C", "C", "C", "O", "C", "O", "C", "C", "C", "C", "C", "C", "C", "H", "H", "H", "H", "H", "H", "H", "H", "H", "H", "H", "H", "H", "H", "H", "H"],
 "positions": [[0.129, 2.689, 0.87], [-1.005, 1.96, 0.848], [-1.927, 1.888, -0.356], [-1.894, 0.553, -1.027], [-0.606, 0.294, -1.795], [0.077, 1.202, -2.193], [-0.27, -1.165, -2.17], [0.967, -1.136, -2.87], [-0.124, -2.043, -0.956], [0.571, -1.463, 0.242], [-0.01, -1.496, 1.537], [0.571, -0.981, 2.628], [1.858, -0.418, 2.476], [2.498, -0.364, 1.256], [1.846, -0.886, 0.158], [0.393, 3.312, 0.018], [0.754, 2.708, 1.709], [-1.197, 1.291, 1.718], [-1.671, 2.673, -1.071], [-2.949, 2.057, 0.007], [-2.023, -0.296, -0.296], [-2.715, 0.474, -1.775], [-1.049, -1.514, -2.74], [1.134, -0.169, -3.055], [-1.104, -2.4, -0.663], [0.416, -2.952, -1.304], [-1.024, -1.97, 1.611], [0.138, -0.986, 3.567], [2.326, 0.055, 3.38], [3.456, 0.078, 1.154], [2.36, -0.898, -0.807]],
 "forces": [[-36.7, -3.5, -27.3], [19.0, -4.8, 3.3], [-1.9, 15.0, 26.2], [-1.1, -39.5, -2.8], [-25.4, -10.1, 3.9], [13.7, 6.7, -5.8], [63.6, 49.4, 32.5], [-6.6, 23.7, -9.2], [6.8, -28.1, 7.5], [15.2, 10.6, 23.3], [-58.6, -35.3, -56.4], [65.8, 24.0, -12.9], [1.1, 20.0, 43.3], [-21.5, -6.7, 10.3], [-2.0, -13.5, -31.8], [-0.2, -2.6, 3.5], [18.6, -1.4, 23.6], [-2.6, 13.1, -17.8], [-0.7, -1.4, 3.0], [2.5, 2.3, -4.8], [-1.5, 20.2, -15.2], [9.5, -1.7, 9.0], [-41.9, -22.0, -39.8], [-5.1, -29.0, 6.0], [-6.5, -0.8, 4.0], [-5.5, 12.2, 4.2], [21.6, 10.7, 0.4], [-21.2, -2.4, 37.2], [-8.4, -13.8, -22.6], [15.9, 6.5, -0.7], [-6.1, 2.3, 6.0]]}